## Calculated conformers (gas phase, atoms numbered as in the SMILES, hydrogens last, ±0.1 kcal/mol)

### C=C[C@H](CC(=O)O)C[C@@H](C=C)OC

conformer: shape | ΔE (kcal/mol)
1: C1-C2-C3-C4 -119°; C2-C3-C4-C5 158°; C3-C4-C5-O6 -21°; C4-C5-O7-H20 176°; C2-C3-C8-C9 -178° | 0.00
2: C1-C2-C3-C4 -112°; C2-C3-C4-C5 67°; C3-C4-C5-O6 36°; C4-C5-O7-H20 -178°; C2-C3-C8-C9 -62° | 0.76
3: C1-C2-C3-C4 -121°; C2-C3-C4-C5 171°; C3-C4-C5-O6 -17°; C4-C5-O7-H20 177°; C2-C3-C8-C9 -57° | 1.05
4: C1-C2-C3-C4 -117°; C2-C3-C4-C5 -63°; C3-C4-C5-O6 1°; C4-C5-O7-H20 -180°; C2-C3-C8-C9 -64° | 1.15
5: C1-C2-C3-C4 -109°; C2-C3-C4-C5 65°; C3-C4-C5-O6 43°; C4-C5-O7-H20 -179°; C2-C3-C8-C9 -175° | 2.07

### c1cc(CS[C@]23CCCC[C@H]2OCC3)ccn1

1: C2-C3-C4-S5 -124°; C3-C4-S5-C6 70°; C4-S5-C6-C7 -80°; S5 on C6 axial; C14 on C6 equatorial; O12 on C11 axial | 0.00
2: C2-C3-C4-S5 89°; C3-C4-S5-C6 176°; C4-S5-C6-C7 -73°; S5 on C6 axial; C14 on C6 equatorial; O12 on C11 axial | 0.76
3: C2-C3-C4-S5 -91°; C3-C4-S5-C6 166°; C4-S5-C6-C7 169°; S5 on C6 axial; C14 on C6 equatorial; O12 on C11 axial | 1.46
4: C2-C3-C4-S5 -90°; C3-C4-S5-C6 -165°; C4-S5-C6-C7 -171°; S5 on C6 axial; C14 on C6 equatorial; O12 on C11 axial | 1.66
5: C2-C3-C4-S5 123°; C3-C4-S5-C6 -69°; C4-S5-C6-C7 -49°; S5 on C6 equatorial; C14 on C6 axial; O12 on C11 equatorial | 1.96

### c1cc(CS[C@]23CCCC[C@@H]2OCC3)ccn1

1: C2-C3-C4-S5 -60°; C3-C4-S5-C6 -66°; C4-S5-C6-C7 -49°; S5 on C6 axial; C14 on C6 equatorial; O12 on C11 equatorial | 0.00
2: C2-C3-C4-S5 -136°; C3-C4-S5-C6 89°; C4-S5-C6-C7 -58°; S5 on C6 axial; C14 on C6 equatorial; O12 on C11 equatorial | 0.48
3: C2-C3-C4-S5 -120°; C3-C4-S5-C6 63°; C4-S5-C6-C7 -81°; S5 on C6 axial; C14 on C6 equatorial; O12 on C11 equatorial | 0.53
4: C2-C3-C4-S5 -93°; C3-C4-S5-C6 -166°; C4-S5-C6-C7 -54°; S5 on C6 axial; C14 on C6 equatorial; O12 on C11 equatorial | 0.96
5: C2-C3-C4-S5 43°; C3-C4-S5-C6 75°; C4-S5-C6-C7 165°; S5 on C6 axial; C14 on C6 equatorial; O12 on C11 equatorial | 1.00

### C=C(C)[C@H]1COC(=O)[C@H]1C1CC1

1: C1-C2-C4-C5 -3°; C7-C9-C10-C11 -47° | 0.00
2: C1-C2-C4-C5 148°; C7-C9-C10-C11 -44° | 1.21
3: C1-C2-C4-C5 -79°; C7-C9-C10-C11 -154° | 2.08
4: C1-C2-C4-C5 122°; C7-C9-C10-C11 94° | 2.58